Computed isomers (isolated molecules, 298.15 K)

C14H17NO (±3 kJ/mol)

| isomer | enthalpy above the lowest of these (kJ/mol) |
| --- | --- |
| CC(=O)C[C@H]1CCC=C[C@H]1c1ccncc1 | 0 |
| Nc1ccc([C@@H]2C=C[C@H](CCO)C=C2)cc1 | 46 |
| COC[C@@H]1C=C[C@H](c2ccc(N)cc2)C=C1 | 90 |
| Nc1ccc([C@H]2C=CCC[C@@H]2[C@@H]2CO2)cc1 | 94 |
| CN(C)[C@@H]1C=C[C@H](Oc2ccccc2)C=C1 | 147 |

C8H13NO3S (±1 kJ/mol)

| isomer | enthalpy above the lowest of these (kJ/mol) |
| --- | --- |
| NC(=O)[C@H]1CCC[C@H](C(=O)O)CS1 | 0 |
| NC(=O)[C@H]1CCC[C@@H](C(=O)O)CS1 | 1 |